# Geometry and vibrations, computed (isolated molecules, Å, at the energy minimum)

## OC/C=C/Cl, C3H5ClO

Vibrational wavenumbers, cm⁻¹: 105, 177, 258, 327, 392, 492, 799, 835, 953, 972, 1066, 1118, 1200, 1270, 1313, 1368, 1424, 1514, 1676, 3025, 3101, 3187, 3204, 3837
Zero-point energy: 48.1 kcal/mol
Entropy at 298.15 K (vibrations below 60 cm^-1 counted as 60): 323.1 J/(mol K)
Rotational constants (GHz): 20.177, 1.412, 1.385

10
OC/C=C/Cl
C -0.1500 -0.9475 -0.4396
C 0.5978 0.9174 0.9915
C 0.4020 0.4257 -0.2273
H -1.9827 -0.3616 -0.7026
H 0.6224 1.0231 -1.1024
H -0.2786 -1.4528 0.5215
O -1.3644 -0.9228 -1.1751
Cl 1.2308 2.4953 1.2790
H 0.3861 0.3647 1.8951
H 0.5367 -1.5415 -1.0401

## OC/C=C\Cl, C3H5ClO

Vibrational wavenumbers, cm⁻¹: 46, 213, 258, 325, 502, 579, 734, 769, 943, 962, 1063, 1080, 1194, 1256, 1347, 1387, 1423, 1515, 1676, 3060, 3110, 3175, 3226, 3841
Zero-point energy: 48.2 kcal/mol
Entropy at 298.15 K (vibrations below 60 cm^-1 counted as 60): 325.3 J/(mol K)
Rotational constants (GHz): 9.781, 1.949, 1.743

10
OC/C=C\Cl
H -1.5822 1.4697 -1.3126
H -0.1279 -1.5160 1.1511
H 0.6254 0.0640 1.3701
C 0.3722 -0.6991 0.6339
H -0.8546 -0.8209 -1.1930
O 1.5399 -1.2751 0.0624
H 2.0244 -0.5760 -0.3807
C -0.9425 1.1215 -0.5175
C -0.5276 -0.1383 -0.4184
Cl -0.5272 2.3703 0.6046

## OCC/C=C/C1CCC1, C8H14O

Vibrational wavenumbers, cm⁻¹: 38, 77, 101, 114, 173, 239, 306, 358, 387, 402, 450, 528, 643, 780, 795, 824, 877, 912, 923, 939, 953, 984, 1001, 1015, 1042, 1089, 1098, 1134, 1186, 1204, 1213, 1224, 1255, 1257, 1258, 1268, 1284, 1305, 1330, 1351, 1378, 1402, 1432, 1480, 1482, 1492, 1517, 1522, 1714, 3002, 3037, 3052, 3054, 3060, 3069, 3091, 3106, 3114, 3116, 3118, 3127, 3134, 3796
Zero-point energy: 129.5 kcal/mol
Entropy at 298.15 K (vibrations below 60 cm^-1 counted as 60): 410.0 J/(mol K)
Rotational constants (GHz): 4.137, 0.653, 0.593

23
OCC/C=C/C1CCC1
H -1.7943 0.1462 0.9420
H 1.6646 3.5041 -0.6383
C -1.4781 -2.6418 1.6755
O -0.0841 -2.7529 1.8950
C -1.7913 -1.9796 0.3378
H -1.3303 -2.5621 -0.4610
H 0.8336 1.2076 -2.4930
C 1.8558 1.4018 -0.0682
C -0.2068 -0.1703 -0.3772
C 0.5911 1.9316 -1.7143
H 0.3116 -0.8904 -1.0073
H 0.3036 -1.8964 1.6924
H -0.1865 2.5996 -2.0776
H 2.4251 0.5415 -0.4219
H 2.7445 2.6398 -1.7464
H -1.8704 -3.6563 1.6990
H -1.9527 -2.0775 2.4857
H -2.8730 -1.9925 0.1859
C -1.2788 -0.5738 0.3112
H 2.1444 1.6240 0.9569
H -0.2447 1.8462 0.2954
C 0.3459 1.2082 -0.3649
C 1.8710 2.5431 -1.1066

## OCC/C=C\C1CCC1, C8H14O

Vibrational wavenumbers, cm⁻¹: 32, 48, 110, 135, 182, 238, 307, 372, 398, 439, 530, 564, 646, 758, 786, 798, 863, 904, 916, 939, 952, 982, 1006, 1011, 1042, 1078, 1093, 1107, 1169, 1205, 1209, 1231, 1253, 1257, 1259, 1272, 1284, 1294, 1339, 1356, 1382, 1426, 1453, 1482, 1490, 1492, 1517, 1520, 1700, 3006, 3047, 3052, 3055, 3071, 3086, 3103, 3110, 3116, 3118, 3122, 3135, 3150, 3792
Zero-point energy: 129.8 kcal/mol
Entropy at 298.15 K (vibrations below 60 cm^-1 counted as 60): 406.5 J/(mol K)
Rotational constants (GHz): 3.079, 0.881, 0.766

23
OCC/C=C\C1CCC1
C -0.3094 -0.7712 -2.3108
C -0.9637 -0.6871 0.2133
C -0.1296 -0.1587 -0.8983
H 1.9816 0.4523 3.2096
C 0.8318 -0.9086 1.9883
C -0.5581 -1.0332 1.4419
H -1.3321 -1.1272 -2.4409
H 0.9085 0.8485 -3.1339
H -0.7498 0.9183 -3.7556
C -0.1352 0.6430 -2.9023
H 0.3820 -1.5540 -2.6144
C 0.9756 0.3739 2.8032
H -1.5973 1.3684 -1.4460
H -1.3101 -1.3861 2.1399
H 1.0522 -1.7597 2.6356
C -0.5206 1.2097 -1.5194
H -0.0607 1.4241 1.5571
H 0.2714 0.3613 3.6417
H 0.9266 -0.1391 -0.6344
H 0.0004 2.0920 -1.1531
H -2.0197 -0.7972 -0.0190
H 1.5733 -0.8984 1.1908
O 0.7832 1.5292 2.0068

## OCC/C=C/Cc1ccc(C(F)(F)F)cc1, C12H13F3O

Vibrational wavenumbers, cm⁻¹: 6, 21, 28, 40, 78, 104, 153, 175, 203, 240, 259, 312, 348, 358, 387, 408, 412, 419, 466, 505, 542, 584, 605, 633, 646, 749, 762, 810, 837, 857, 858, 872, 922, 934, 976, 993, 996, 1008, 1038, 1085, 1092, 1099, 1119, 1135, 1178, 1189, 1204, 1206, 1212, 1228, 1243, 1302, 1329, 1337, 1342, 1356, 1359, 1375, 1377, 1429, 1448, 1481, 1486, 1522, 1558, 1630, 1668, 1717, 3001, 3039, 3040, 3086, 3094, 3106, 3124, 3139, 3172, 3182, 3209, 3210, 3795
Zero-point energy: 143.6 kcal/mol
Entropy at 298.15 K (vibrations below 60 cm^-1 counted as 60): 524.2 J/(mol K)
Rotational constants (GHz): 1.039, 0.213, 0.189

29
OCC/C=C/Cc1ccc(C(F)(F)F)cc1
F 4.4255 -0.6690 2.4516
H -0.2507 -0.8622 -2.7691
O -2.4992 1.3386 1.6860
C 2.3751 -2.1749 -0.0722
C 2.7396 -1.2889 0.9326
H -2.0066 -0.8208 -0.9211
C 1.2135 0.3434 0.0535
H 2.8330 -3.1520 -0.1234
H 0.1044 0.8297 -2.4443
C 1.4287 -1.7926 -1.0167
C -2.1831 1.2373 -1.2554
H 0.7648 1.3278 0.1015
C 0.8391 -0.5326 -0.9671
F 4.6135 -2.5939 1.4998
C -3.2542 2.1394 0.7964
H -4.1512 2.0609 -1.1477
H -3.9723 0.4879 -0.3631
H 1.1523 -2.4807 -1.8046
F 3.1314 -2.2869 3.0269
H -2.7638 3.1054 0.6337
C 2.1582 -0.0258 0.9990
H -1.7374 1.0058 1.2024
H 2.4501 0.6631 1.7781
C 3.7310 -1.7083 1.9755
C -0.1989 -0.1104 -1.9799
H -1.7084 2.1212 -1.6746
C -3.4819 1.4453 -0.5429
C -1.5472 0.0672 -1.3456
H -4.2052 2.3260 1.2908

## OCC/C=C\Cc1ccccc1, C11H14O

Vibrational wavenumbers, cm⁻¹: 31, 41, 73, 90, 148, 207, 261, 283, 344, 391, 411, 432, 492, 503, 544, 625, 628, 715, 733, 761, 837, 859, 867, 901, 920, 947, 992, 999, 1007, 1009, 1018, 1028, 1050, 1089, 1096, 1127, 1172, 1190, 1201, 1214, 1230, 1245, 1291, 1320, 1334, 1349, 1366, 1384, 1423, 1441, 1481, 1488, 1494, 1519, 1534, 1633, 1653, 1705, 3010, 3036, 3046, 3101, 3109, 3119, 3133, 3155, 3167, 3177, 3186, 3196, 3207, 3791
Zero-point energy: 140.9 kcal/mol
Entropy at 298.15 K (vibrations below 60 cm^-1 counted as 60): 445.3 J/(mol K)
Rotational constants (GHz): 1.844, 0.526, 0.438

26
OCC/C=C\Cc1ccccc1
H 0.3332 -3.0058 1.0790
C 0.1940 -0.8647 1.1050
H -1.4621 -3.3427 2.7351
C -1.8443 -1.2447 2.9873
C 0.7084 -0.8487 -1.3270
H -0.1879 1.2302 1.3648
H -2.6295 -1.3909 3.7152
H 0.2723 -0.2649 -3.2678
C 0.7383 0.0315 -2.3335
C 1.2896 1.4241 -2.2989
H 2.0568 -1.4004 0.2189
H 1.7050 0.3220 0.1717
H 0.2317 -1.8069 -1.5063
H 1.9813 1.5603 -1.4690
H -1.9806 0.8976 3.0257
H 1.8384 1.6249 -3.2216
O -0.5454 2.3018 -0.9556
C -1.4794 0.0396 2.6002
H -0.5125 2.3638 -3.0282
C -0.1776 -2.1494 1.5015
C 1.2639 -0.6658 0.0581
C -0.4666 0.2281 1.6649
H -0.8750 1.3986 -0.9201
C -1.1891 -2.3406 2.4353
C 0.1648 2.4470 -2.1721
H 0.5720 3.4559 -2.1629